# Electron affinities of radicals (calculated, isolated molecules, 298.15 K, ±0.02 eV)

| radical | anion | electron affinity (eV) |
| --- | --- | --- |
| N[C](S)C(=O)OCC=O | N[C-](S)C(=O)OCC=O | 1.630 |
| NC([S])C(=O)OCC=O | NC([S-])C(=O)OCC=O | 2.897 |
| NC(S)C(=O)O[CH]C=O | NC(S)C(=O)O[CH-]C=O | 2.326 |
| [CH2]S(=O)(=O)C1C=COC1 | [CH2-]S(=O)(=O)C1C=COC1 | 2.404 |
| CS(=O)(=O)[C]1C=COC1 | CS(=O)(=O)[C-]1C=COC1 | 1.610 |